**Calculated bond dissociation enthalpies (isolated molecules, 298.15 K, some bonds left out, ±0.6 kcal/mol)**

**C#CCC(=O)C(C=O)=CC=C**

bond: radicals formed, bond dissociation enthalpy (kcal/mol)
C-C: C#C[CH2] + C=CC=C([C]=O)C=O, 71.0
C-H: C#C[CH]C(=O)C(C=O)=CC=C + [H], 85.1
C-H: C#CCC(=O)C([C]=O)=CC=C + [H], 90.2
C-C: C#CCC(=O)[C]=CC=C + [CH]=O, 94.6
C-H: C#CCC(=O)C(C=O)=C[C]=C + [H], 96.7
C-C: C#CC[C]=O + C=CC=[C]C=O, 97.0
C-H: C#CCC(=O)C(=[C]C=C)C=O + [H], 103.3
C-H: [CH]=CC=C(C=O)C(=O)CC#C + [H], 112.0
C-C: [CH]=C(C=O)C(=O)CC#C + [CH]=C, 118.5
C-C: [C]#C + [CH2]C(=O)C(C=O)=CC=C, 118.8
C-H: [C]#CCC(=O)C(C=O)=CC=C + [H], 133.4

**C#CCC(C=O)=CC=C**

C-H: C#C[CH]C(C=O)=CC=C + [H], 78.1
C-H: C#CCC([C]=O)=CC=C + [H], 90.2
C-C: C#C[CH2] + C=CC=[C]C=O, 92.1
C-H: C#CCC(C=O)=C[C]=C + [H], 97.0
C-C: C#CC[C]=CC=C + [CH]=O, 97.3
C-H: C#CCC(=[C]C=C)C=O + [H], 102.0
C-C: [C]#C + [CH2]C(C=O)=CC=C, 107.4
C-H: [CH]=CC=C(C=O)CC#C + [H], 111.9
C-C: [CH]=C(C=O)CC#C + [CH]=C, 116.8
C-H: [C]#CCC(C=O)=CC=C + [H], 133.4

**C=CC=C(B(O)O)C(=O)c1cccs1**

C-C: C=CC=[C]B(O)O + O=[C]c1cccs1, 94.2
C-C: C=CC=C([C]=O)B(O)O + [c]1cccs1, 96.1
C-H: C=[C]C=C(B(O)O)C(=O)c1cccs1 + [H], 98.4
C-H: C=C[C]=C(B(O)O)C(=O)c1cccs1 + [H], 99.3
C-H: [CH]=CC=C(B(O)O)C(=O)c1cccs1 + [H], 111.8
C-H: C=CC=C(B(O)O)C(=O)c1[c]ccs1 + [H], 114.9
C-H: C=CC=C(B(O)O)C(=O)c1c[c]cs1 + [H], 115.7
C-C: [CH]=C + [CH]=C(B(O)O)C(=O)c1cccs1, 116.1
O-H: C=CC=C(B([O])O)C(=O)c1cccs1 + [H], 117.2
C-H: C=CC=C(B(O)O)C(=O)c1cc[c]s1 + [H], 117.3
C-B: C=CC=[C]C(=O)c1cccs1 + O[B]O, 118.8
B-O: C=CC=C([B]O)C(=O)c1cccs1 + [OH], 150.2

**C=CC=C(C#N)C(=O)Cc1ccccc1**

C-C: C=CC=C([C]=O)C#N + [CH2]c1ccccc1, 74.5
C-H: C=CC=C(C#N)C(=O)[CH]c1ccccc1 + [H], 82.8
C-C: C=CC=[C]C#N + O=[C]Cc1ccccc1, 93.5
C-H: C=[C]C=C(C#N)C(=O)Cc1ccccc1 + [H], 96.2
C-C: [CH2]C(=O)C(C#N)=CC=C + [c]1ccccc1, 96.6
C-H: C=C[C]=C(C#N)C(=O)Cc1ccccc1 + [H], 106.6
C-H: [CH]=CC=C(C#N)C(=O)Cc1ccccc1 + [H], 112.3
C-H: C=CC=C(C#N)C(=O)Cc1c[c]ccc1 + [H], 112.8
C-H: C=CC=C(C#N)C(=O)Cc1cc[c]cc1 + [H], 112.9
C-H: C=CC=C(C#N)C(=O)Cc1[c]cccc1 + [H], 113.6
C-C: [CH]=C + [CH]=C(C#N)C(=O)Cc1ccccc1, 121.9
C-C: C=CC=[C]C(=O)Cc1ccccc1 + [C]#N, 132.5

**C=CC=C(C#N)C(=O)F**

C-H: C=[C]C=C(C#N)C(=O)F + [H], 97.2
C-C: C=CC=[C]C#N + O=[C]F, 100.9
C-H: C=C[C]=C(C#N)C(=O)F + [H], 106.8
C-H: [CH]=CC=C(C#N)C(=O)F + [H], 112.4
C-F: C=CC=C([C]=O)C#N + [F], 119.7
C-C: [CH]=C + [CH]=C(C#N)C(=O)F, 122.9
C-C: C=CC=[C]C(=O)F + [C]#N, 131.2

**C=CC=C(C#N)C(=O)Oc1ccccc1**

C-O: C=CC=C([C]=O)C#N + [O]c1ccccc1, 76.8
C-H: C=[C]C=C(C#N)C(=O)Oc1ccccc1 + [H], 97.5
C-O: C=CC=C(C#N)C([O])=O + [c]1ccccc1, 102.4
C-H: C=C[C]=C(C#N)C(=O)Oc1ccccc1 + [H], 107.2
C-H: [CH]=CC=C(C#N)C(=O)Oc1ccccc1 + [H], 112.3
C-H: C=CC=C(C#N)C(=O)Oc1c[c]ccc1 + [H], 113.0
C-H: C=CC=C(C#N)C(=O)Oc1cc[c]cc1 + [H], 113.5
C-H: C=CC=C(C#N)C(=O)Oc1[c]cccc1 + [H], 113.7
C-C: [CH]=C + [CH]=C(C#N)C(=O)Oc1ccccc1, 122.5
C-C: C=CC=[C]C(=O)Oc1ccccc1 + [C]#N, 132.6